Bonds broken and formed, computed (isolated molecules, 298.15 K, bond dissociation enthalpies in kJ/mol, ±2 kJ/mol)

O=CCOCCc1ccccc1 + hydrogen, [H][H] → formaldehyde, C=O + COCCc1ccccc1
Broken: C-C in O=CCOCCc1ccccc1 328.2, H-H in hydrogen, [H][H] 435.4
Formed: C-H in formaldehyde, C=O 368.5, C-H in COCCc1ccccc1 402.7
ΔH = 763.6 - 771.2 = -7.6 kJ/mol

C#Cc1ccc(CN)nn1 + water, O → hydroxylamine, NO + C#Cc1ccc(C)nn1
Broken: N-C in C#Cc1ccc(CN)nn1 313.1, O-H in water, O 496.4
Formed: N-O in hydroxylamine, NO 265.9, C-H in C#Cc1ccc(C)nn1 380.5
ΔH = 809.5 - 646.4 = 163.1 kJ/mol

CCOC(=O)C[N+](=O)[O-] + bromine, BrBr → bromomethane, CBr + O=C(C[N+](=O)[O-])OCBr
Broken: C-C in CCOC(=O)C[N+](=O)[O-] 383.7, Br-Br in bromine, BrBr 192.5
Formed: C-Br in bromomethane, CBr 293.5, C-Br in O=C(C[N+](=O)[O-])OCBr 283.6
ΔH = 576.2 - 577.1 = -0.9 kJ/mol